Computed conformers (isolated molecules, atoms numbered as in the SMILES, hydrogens last, machine-learned potential, ±0.1 kcal/mol)

**CC(C)c1ccc2ccc(N)cc2n1**

conformer	shape	energy above the lowest (kcal/mol)
1	C1-C2-C4-C5 118°; C9-C10-N11-H26 -160°	0.00
2	C1-C2-C4-C5 -63°; C9-C10-N11-H26 30°	0.43

**CC(C)c1ccc2ccc(O)cc2n1**

conformer	shape	energy above the lowest (kcal/mol)
1	C1-C2-C4-C5 -119°; C9-C10-O11-H26 -180°	0.00
2	C1-C2-C4-C5 -62°; C9-C10-O11-H26 -180°	0.42
3	C1-C2-C4-C5 -119°; C9-C10-O11-H26 0°	1.06
4	C1-C2-C4-C5 -62°; C9-C10-O11-H26 0°	1.47

**CC(C)c1ccc2ccc(O)nc2c1**

conformer	shape	energy above the lowest (kcal/mol)
1	C1-C2-C4-C5 62°; C9-C10-O11-H26 -180°	0.00
2	C1-C2-C4-C5 -118°; C9-C10-O11-H26 180°	0.37
3	C1-C2-C4-C5 -62°; C9-C10-O11-H26 0°	5.42
4	C1-C2-C4-C5 118°; C9-C10-O11-H26 0°	5.79

**CC(C)c1ccc2ccc(S)cc2n1**

conformer	shape	energy above the lowest (kcal/mol)
1	C1-C2-C4-C5 121°; C9-C10-S11-H26 -179°	0.00
2	C1-C2-C4-C5 -63°; C9-C10-S11-H26 -180°	0.38
3	C1-C2-C4-C5 -62°; C9-C10-S11-H26 5°	0.67